**Computed tautomers (isolated molecules, 298.15 K, machine-learned potential, ±1.9 kJ/mol)**

| tautomer A | tautomer B | ΔH (A to B) (kJ/mol) | ΔG (A to B) (kJ/mol) |
| --- | --- | --- | --- |
| CP(C)COCOCC=O | CP(C)COCOC=CO | 21.8 | 21.1 |